## Computed reaction enthalpies from bond strengths (isolated molecules, 298.15 K, bond dissociation enthalpies in kcal/mol, from a machine-learned potential, ±0.5 kcal/mol)

N#C[SiH2]CCN + CCl (chloromethane) → C (methane) + N#C[SiH2]CC(N)Cl; broken H-C in N#C[SiH2]CCN 92.2, C-Cl in CCl (chloromethane) 83.6; formed H-C in C (methane) 104.7, C-Cl in N#C[SiH2]CC(N)Cl 81.6; ΔH 175.8 - 186.3 = -10.5 kcal/mol

[SiH3]CC1CCC1 + Br (hydrogen bromide) → BrC1CCC1 (bromocyclobutane) + C[SiH3]; broken C-C in [SiH3]CC1CCC1 87.7, Br-H in Br (hydrogen bromide) 87.2; formed C-Br in BrC1CCC1 (bromocyclobutane) 73.0, C-H in C[SiH3] 101.5; ΔH 174.9 - 174.5 = 0.4 kcal/mol

CC(N)c1ccccc1 + N (ammonia) → Nc1ccccc1 (aniline) + CCN (ethylamine); broken C-C in CC(N)c1ccccc1 95.6, N-H in N (ammonia) 107.2; formed C-N in Nc1ccccc1 (aniline) 103.9, C-H in CCN (ethylamine) 91.7; ΔH 202.8 - 195.6 = 7.2 kcal/mol